Reaction enthalpies from bond strengths, computed (gas phase, 298.15 K, bond dissociation enthalpies in kcal/mol, ±0.4 kcal/mol):

C#CC(Cl)CO + F → C#CC(F)Cl + CO: ΔH 19.4 kcal/mol
  broken: C-C in C#CC(Cl)CO 76.1, F-H in F 136.3
  formed: C-F in C#CC(F)Cl 97.0, C-H in CO 96.0